## Effects of one substituent, computed (gas phase, 298.15 K, machine-learned potential, ±0.6 kcal/mol)

### Bond dissociation enthalpy

| substituent | molecule | product | bond dissociation enthalpy (kcal/mol) |
| --- | --- | --- | --- |
| acetoxy | CC(=O)Oc1cnc(C(F)(F)F)nc1 | CC(=O)Oc1[c]nc(C(F)(F)F)nc1 + [H] | 108.3 |
| cyclopropyl | FC(F)(F)c1ncc(C2CC2)cn1 | FC(F)(F)c1n[c]c(C2CC2)cn1 + [H] | 107.6 |
| tert-butyl | CC(C)(C)c1cnc(C(F)(F)F)nc1 | CC(C)(C)c1[c]nc(C(F)(F)F)nc1 + [H] | 106.0 |
| aminomethyl | NCc1cnc(C(F)(F)F)nc1 | NCc1[c]nc(C(F)(F)F)nc1 + [H] | 107.4 |
| isopropyl | CC(C)c1cnc(C(F)(F)F)nc1 | CC(C)c1[c]nc(C(F)(F)F)nc1 + [H] | 106.5 |
| carbamoyl | NC(=O)c1cnc(C(F)(F)F)nc1 | NC(=O)c1[c]nc(C(F)(F)F)nc1 + [H] | 105.3 |
| trifluoromethyl | FC(F)(F)c1cnc(C(F)(F)F)nc1 | FC(F)(F)c1[c]nc(C(F)(F)F)nc1 + [H] | 108.6 |
| H | FC(F)(F)c1ncccn1 | FC(F)(F)c1n[c]ccn1 + [H] | 107.8 |
| methoxy | COc1cnc(C(F)(F)F)nc1 | COc1[c]nc(C(F)(F)F)nc1 + [H] | 106.1 |
| cyano | N#Cc1cnc(C(F)(F)F)nc1 | N#Cc1[c]nc(C(F)(F)F)nc1 + [H] | 109.2 |
| formyl | O=Cc1cnc(C(F)(F)F)nc1 | O=Cc1[c]nc(C(F)(F)F)nc1 + [H] | 107.8 |
| phenyl | FC(F)(F)c1ncc(-c2ccccc2)cn1 | FC(F)(F)c1n[c]c(-c2ccccc2)cn1 + [H] | 107.2 |
| methylthio | CSc1cnc(C(F)(F)F)nc1 | CSc1[c]nc(C(F)(F)F)nc1 + [H] | 106.8 |
| acetyl | CC(=O)c1cnc(C(F)(F)F)nc1 | CC(=O)c1[c]nc(C(F)(F)F)nc1 + [H] | 106.7 |
| hydroxymethyl | OCc1cnc(C(F)(F)F)nc1 | OCc1[c]nc(C(F)(F)F)nc1 + [H] | 108.2 |
| bromo | FC(F)(F)c1ncc(Br)cn1 | FC(F)(F)c1n[c]c(Br)cn1 + [H] | 109.0 |
| acetamido | CC(=O)Nc1cnc(C(F)(F)F)nc1 | CC(=O)Nc1[c]nc(C(F)(F)F)nc1 + [H] | 106.2 |
| methoxycarbonyl | COC(=O)c1cnc(C(F)(F)F)nc1 | COC(=O)c1[c]nc(C(F)(F)F)nc1 + [H] | 108.8 |
| ethynyl | C#Cc1cnc(C(F)(F)F)nc1 | C#Cc1[c]nc(C(F)(F)F)nc1 + [H] | 108.7 |
| nitro | O=[N+]([O-])c1cnc(C(F)(F)F)nc1 | O=[N+]([O-])c1[c]nc(C(F)(F)F)nc1 + [H] | 110.2 |

| substituent | molecule | product | bond dissociation enthalpy (kcal/mol) |
| --- | --- | --- | --- |
| tert-butyl | CC(C)(C)c1ccc(-c2ccc(N)cc2)o1 | CC(C)(C)c1[c]cc(-c2ccc(N)cc2)o1 + [H] | 119.5 |
| H | 2-(4-aminophenyl)furan, Nc1ccc(-c2ccco2)cc1 | Nc1ccc(-c2c[c]co2)cc1 + [H] | 119.8 |
| ethynyl | C#Cc1ccc(-c2ccc(N)cc2)o1 | C#Cc1[c]cc(-c2ccc(N)cc2)o1 + [H] | 120.3 |
| methylthio | CSc1ccc(-c2ccc(N)cc2)o1 | CSc1[c]cc(-c2ccc(N)cc2)o1 + [H] | 120.0 |
| 2-oxopropyl | CC(=O)Cc1ccc(-c2ccc(N)cc2)o1 | CC(=O)Cc1[c]cc(-c2ccc(N)cc2)o1 + [H] | 119.8 |
| silyl | Nc1ccc(-c2ccc([SiH3])o2)cc1 | Nc1ccc(-c2c[c]c([SiH3])o2)cc1 + [H] | 119.2 |

### Deprotonation enthalpy

| substituent | molecule | product | deprotonation enthalpy (kcal/mol) |
| --- | --- | --- | --- |
| hydroxymethyl | CS(=O)CC(=O)CO | CS(=O)[CH-]C(=O)CO | 339.9 |
| H | CS(=O)CC=O | CS(=O)[CH-]C=O | 339.9 |
| mercapto | CS(=O)CC(=O)S | CS(=O)[CH-]C(=O)S | 341.4 |
| amino | CS(=O)CC(N)=O | CS(=O)[CH-]C(N)=O | 352.4 |
| phenoxy | CS(=O)CC(=O)Oc1ccccc1 | CS(=O)[CH-]C(=O)Oc1ccccc1 | 342.8 |
| methylthio | CSC(=O)CS(C)=O | CSC(=O)[CH-]S(C)=O | 342.6 |
| acetyl | CC(=O)C(=O)CS(C)=O | CC(=O)C(=O)[CH-]S(C)=O | 336.7 |
| chloro | CS(=O)CC(=O)Cl | CS(=O)[CH-]C(=O)Cl | 330.7 |
| 4-methylphenyl | Cc1ccc(C(=O)CS(C)=O)cc1 | Cc1ccc(C(=O)[CH-]S(C)=O)cc1 | 343.6 |
| 2-hydroxyethyl | CS(=O)CC(=O)CCO | CS(=O)[CH-]C(=O)CCO | 339.5 |
| bromo | CS(=O)CC(=O)Br | CS(=O)[CH-]C(=O)Br | 327.2 |